Reaction enthalpies from bond strengths, computed (gas phase, 298.15 K, bond dissociation enthalpies in kJ/mol, ±2 kJ/mol)

CC(=O)Nc1cccc(C(=O)OCC(F)(F)F)c1 + ClCl → O=C(CCl)Nc1cccc(C(=O)OCC(F)(F)F)c1 + Cl; broken C-H in CC(=O)Nc1cccc(C(=O)OCC(F)(F)F)c1 411.5, Cl-Cl in ClCl 242.0; formed C-Cl in O=C(CCl)Nc1cccc(C(=O)OCC(F)(F)F)c1 334.1, H-Cl in Cl 431.1; ΔH 653.5 - 765.2 = -111.7 kJ/mol

CSC=CCN + ClCl → NCl + CSC=CCCl; broken N-C in CSC=CCN 283.5, Cl-Cl in ClCl 242.0; formed N-Cl in NCl 256.4, C-Cl in CSC=CCCl 277.5; ΔH 525.5 - 533.9 = -8.4 kJ/mol

O=C(O)CC(O)Cl + C → CCl + O=C(O)CCO; broken Cl-C in O=C(O)CC(O)Cl 347.3, C-H in C 438.0; formed Cl-C in CCl 349.7, C-H in O=C(O)CCO 397.9; ΔH 785.3 - 747.6 = 37.7 kJ/mol

O=C(CC(F)(F)F)c1cccc(Br)c1 + CCl → CBr + O=C(CC(F)(F)F)c1cccc(Cl)c1; broken Br-C in O=C(CC(F)(F)F)c1cccc(Br)c1 341.4, C-Cl in CCl 349.7; formed Br-C in CBr 293.5, C-Cl in O=C(CC(F)(F)F)c1cccc(Cl)c1 403.4; ΔH 691.1 - 696.9 = -5.8 kJ/mol

COC(=O)C1CC=CCC1 + S → SC1CC=CCC1 + COC=O; broken C-C in COC(=O)C1CC=CCC1 387.7, S-H in S 380.5; formed C-S in SC1CC=CCC1 312.5, C-H in COC=O 415.9; ΔH 768.2 - 728.4 = 39.8 kJ/mol